Conformers, computed (isolated molecules, atoms numbered as in the SMILES, hydrogens last, ±0.4 kJ/mol)

**O=S(=O)(N[C@H]1CCCSCC1)[C@@H]1CCCN1**

{"conformer": "1", "shape": "O1-S2-N4-C5 -150°; S2-N4-C5-C6 85°; O1-S2-C12-C13 64°", "energy_above_the_lowest_kj_per_mol": 0.0}
{"conformer": "2", "shape": "O1-S2-N4-C5 150°; S2-N4-C5-C6 150°; O1-S2-C12-C13 -58°", "energy_above_the_lowest_kj_per_mol": 0.4}
{"conformer": "3", "shape": "O1-S2-N4-C5 -136°; S2-N4-C5-C6 83°; O1-S2-C12-C13 173°", "energy_above_the_lowest_kj_per_mol": 0.7}
{"conformer": "4", "shape": "O1-S2-N4-C5 7°; S2-N4-C5-C6 148°; O1-S2-C12-C13 53°", "energy_above_the_lowest_kj_per_mol": 1.3}
{"conformer": "5", "shape": "O1-S2-N4-C5 15°; S2-N4-C5-C6 151°; O1-S2-C12-C13 53°", "energy_above_the_lowest_kj_per_mol": 2.7}

**C/N=C(\CCCl)C(F)(F)F**

{"conformer": "1", "shape": "N2-C3-C4-C5 -79°; C3-C4-C5-Cl6 178°; N2-C3-C7-F8 4°", "energy_above_the_lowest_kj_per_mol": 0.0}
{"conformer": "2", "shape": "N2-C3-C4-C5 -115°; C3-C4-C5-Cl6 62°; N2-C3-C7-F8 -145°", "energy_above_the_lowest_kj_per_mol": 3.4}
{"conformer": "3", "shape": "N2-C3-C4-C5 -65°; C3-C4-C5-Cl6 -59°; N2-C3-C7-F8 -113°", "energy_above_the_lowest_kj_per_mol": 7.8}
{"conformer": "4", "shape": "N2-C3-C4-C5 85°; C3-C4-C5-Cl6 67°; N2-C3-C7-F8 -71°", "energy_above_the_lowest_kj_per_mol": 15.5}

**O=C(O)CC(=S)CCc1ccccc1**

{"conformer": "1", "shape": "O1-C2-O3-H15 0°; O1-C2-C4-C5 -8°; C2-C4-C5-S6 -115°; C4-C5-C7-C8 99°; C5-C7-C8-C9 -61°", "energy_above_the_lowest_kj_per_mol": 0.0}
{"conformer": "2", "shape": "O1-C2-O3-H15 0°; O1-C2-C4-C5 6°; C2-C4-C5-S6 105°; C4-C5-C7-C8 174°; C5-C7-C8-C9 -180°", "energy_above_the_lowest_kj_per_mol": 2.9}
{"conformer": "3", "shape": "O1-C2-O3-H15 4°; O1-C2-C4-C5 -92°; C2-C4-C5-S6 -3°; C4-C5-C7-C8 -101°; C5-C7-C8-C9 61°", "energy_above_the_lowest_kj_per_mol": 3.8}
{"conformer": "4", "shape": "O1-C2-O3-H15 1°; O1-C2-C4-C5 0°; C2-C4-C5-S6 -118°; C4-C5-C7-C8 -127°; C5-C7-C8-C9 179°", "energy_above_the_lowest_kj_per_mol": 4.6}
{"conformer": "5", "shape": "O1-C2-O3-H15 1°; O1-C2-C4-C5 173°; C2-C4-C5-S6 114°; C4-C5-C7-C8 -100°; C5-C7-C8-C9 61°", "energy_above_the_lowest_kj_per_mol": 5.2}

**CCOC(=O)[C@H]1[C@@H](F)SCN1C(N)=O**

{"conformer": "1", "shape": "C1-C2-O3-C4 -178°; C2-O3-C4-O5 1°; O3-C4-C6-C7 72°; C10-N11-C12-N13 19°; N11-C12-N13-H24 169°", "energy_above_the_lowest_kj_per_mol": 0.0}
{"conformer": "2", "shape": "C1-C2-O3-C4 175°; C2-O3-C4-O5 2°; O3-C4-C6-C7 -105°; C10-N11-C12-N13 17°; N11-C12-N13-H24 168°", "energy_above_the_lowest_kj_per_mol": 2.3}
{"conformer": "3", "shape": "C1-C2-O3-C4 -179°; C2-O3-C4-O5 -4°; O3-C4-C6-C7 -120°; C10-N11-C12-N13 -175°; N11-C12-N13-H24 -40°", "energy_above_the_lowest_kj_per_mol": 2.9}
{"conformer": "4", "shape": "C1-C2-O3-C4 -178°; C2-O3-C4-O5 1°; O3-C4-C6-C7 81°; C10-N11-C12-N13 -1°; N11-C12-N13-H24 -167°", "energy_above_the_lowest_kj_per_mol": 7.2}